Enthalpies of isomers of C10H17NO2S, computed (gas phase, 298.15 K, ±0.01 eV):

| isomer | enthalpy above the lowest of these (eV) |
| --- | --- |
| C=C[C@H]1CC[C@H](C)SC[C@@H]([N+](=O)[O-])C1 | 0.048 |
| C=C[C@H]1CC[C@@H](C)SC[C@H]([N+](=O)[O-])C1 | 0.000 |
| C=C[C@H]1CC[C@@H](C)SC[C@@H]([N+](=O)[O-])C1 | 0.084 |
| C=C[C@H]1CC[C@H](C)SC[C@H]([N+](=O)[O-])C1 | 0.025 |